# Electron affinities of radicals (calculated, gas phase, 298.15 K, ±0.7 kcal/mol)

radical: anion; electron affinity (kcal/mol)
O=C([C]1CO1)c1ccncc1: O=C(c1ccncc1)[C-]1CO1; 47.0
Cc1nc(P(C)C(C[NH])C(F)F)cc(NO)c1C(O)P(C)C: Cc1nc(P(C)C(C[NH-])C(F)F)cc(NO)c1C(O)P(C)C; 30.2
Cc1nc(P(C)C(CN)C(F)F)cc([N]O)c1C(O)P(C)C: Cc1nc(P(C)C(CN)C(F)F)cc([N-]O)c1C(O)P(C)C; 63.0
Cc1nc(P(C)C(CN)C(F)F)cc(N[O])c1C(O)P(C)C: Cc1nc(P(C)C(CN)C(F)F)cc(N[O-])c1C(O)P(C)C; 52.8
Cc1nc(P(C)C(CN)C(F)F)cc(NO)c1C([O])P(C)C: Cc1nc(P(C)C(CN)C(F)F)cc(NO)c1C([O-])P(C)C; 66.2